Geometry (calculated, isolated molecules, Å, at the energy minimum)

**OC/C=C\[C@@H](O)c1ccccc1, C10H12O2**

24
OC/C=C\[C@@H](O)c1ccccc1
H 3.4311 -1.4707 2.3665
H 1.5079 -2.8209 1.6547
C -1.7424 0.5988 0.6324
H 1.2928 -0.6553 -1.6472
H -3.7877 1.0222 1.1073
C 1.6846 -1.8349 1.2355
H -0.3271 -1.7065 0.7402
H 3.7230 -2.1395 0.7761
H -4.3457 1.7888 -1.1817
C -3.0296 1.0274 0.3369
C 3.1186 -1.4040 1.3233
C -0.7487 0.6000 -0.3487
H 1.0967 0.8856 0.6713
H -1.5062 0.2631 1.6343
O 3.4097 -0.0932 0.9076
C -1.0644 1.0476 -1.6272
H -2.5905 1.8111 -2.9257
C 0.6315 -1.2030 0.7075
C -3.3430 1.4599 -0.9486
C 0.6483 0.1418 0.0132
H 3.0742 0.0143 0.0087
C -2.3579 1.4697 -1.9267
O 1.5200 0.1196 -1.1251
H -0.2950 1.0782 -2.3847

Rotational constants (GHz): 2.511, 0.472, 0.424

**OCC[C@@H](O)/C=C/C(F)(F)F, C6H9F3O2**

20
OCC[C@@H](O)/C=C/C(F)(F)F
C 0.2662 0.4528 -0.3522
H 1.1535 -1.5618 -0.4184
H -0.9496 1.3966 -2.6678
C 1.8262 -2.0658 2.1359
F 2.1014 -3.0082 1.2273
C 1.1892 -0.8560 1.5506
C 0.9131 -0.7499 0.2564
H -1.7779 -0.1624 -0.1769
H -0.4942 2.0961 0.2959
H 0.9660 -0.0597 2.2445
F 1.0382 -2.6321 3.0628
H -0.9534 -0.8174 -1.5921
O -1.8594 2.3298 -1.0521
C -1.6485 1.1689 -1.8581
H 0.9271 0.8110 -1.1556
F 2.9792 -1.7618 2.7497
O 0.1285 1.4461 0.6393
H -2.5925 0.8411 -2.2976
H -2.1355 3.0554 -1.6131
C -1.0777 0.0775 -0.9787

Rotational constants (GHz): 2.913, 0.400, 0.384

**OCC[C@@H](O)/C=C/[C@@H]1CO1, C7H12O3**

22
OCC[C@@H](O)/C=C/[C@@H]1CO1
H 1.8769 -2.5400 1.3355
C 2.8980 -0.9596 0.1990
H 1.6089 -0.5919 -1.5271
H -2.6276 2.4142 -0.2497
H -2.9659 0.5075 -1.6567
H 3.8269 -0.8058 -0.3398
H 0.7825 0.3567 1.2643
C 1.6789 -0.4372 -0.4551
C -3.0754 0.5714 -0.5668
H -1.7305 -1.0158 -0.0423
C -0.5403 0.6873 -0.4755
O -3.4261 1.8826 -0.1737
C 0.6971 0.1865 0.1965
C -1.8024 0.0649 0.0968
H -3.9136 -0.0634 -0.2849
C 2.8424 -2.0985 1.1241
O -0.6595 2.1071 -0.3047
H -0.4879 0.4578 -1.5464
H -1.8511 0.2631 1.1693
O 3.0068 -0.7644 1.6051
H 0.1541 2.5147 -0.6088
H 3.7080 -2.7373 1.2410

Rotational constants (GHz): 3.805, 0.489, 0.468